# Enthalpies of isomers, computed (gas phase, 298.15 K, from a machine-learned potential, ±0.009 eV)

## C13H22N6O5

isomer,relative enthalpy (eV)
CCOC(=O)[C@@H]1CN[C@@H](COc2cncnn2)O[C@@]1(NO)N(C)C,0.000
CCOC(=O)[C@@H]1CN[C@H](COc2cncnn2)O[C@]1(NO)N(C)C,0.008
CCOC(=O)[C@@H]1CN[C@H](COc2cncnn2)O[C@@]1(NO)N(C)C,0.029
CCOC(=O)[C@@H]1CN[C@@H](COc2cncnn2)O[C@]1(NO)N(C)C,0.129

## C10H16ClNO2S

isomer,relative enthalpy (eV)
C[C@@H]1C[C@@H]2C[C@@H](NC(=O)CCl)OC[C@@H]2S1,0.000
C[C@@H]1C[C@@H]2C[C@H](NC(=O)CCl)OC[C@H]2S1,0.056
C[C@@H]1C[C@@H]2C[C@@H](NC(=O)CCl)OC[C@H]2S1,0.110
C[C@@H]1C[C@@H]2C[C@H](NC(=O)CCl)OC[C@@H]2S1,0.148

## C5H9NO5

isomer,relative enthalpy (eV)
O=[N+]([O-])O[C@@H]1C[C@H](CO)CO1,0.000
O=[N+]([O-])O[C@@H]1C[C@@H](CO)CO1,0.007

## C5H5BrF2O

isomer,relative enthalpy (eV)
O=C(/C=C/Br)CC(F)F,0.000
O=C(/C=C\Br)CC(F)F,0.103

## C7H14NO2P

isomer,relative enthalpy (eV)
C/N=C(\COC(C)=O)P(C)C,0.000
C/N=C(/COC(C)=O)P(C)C,0.028

## C7H10O4S

isomer,relative enthalpy (eV)
C=C[C@@H]1C[C@@H](S(C)(=O)=O)C(=O)O1,0.000
C=C[C@@H]1C[C@H](S(C)(=O)=O)C(=O)O1,0.041